**Vibrations, calculated (gas phase, harmonic)**

**C=C(/C=C/C(C)(C)C)c1ccc(C#N)cc1, C15H17N**

Frequencies (harmonic, cm-1): 29, 36, 52, 87, 113, 131, 172, 180, 224, 236, 239, 283, 289, 307, 336, 345, 375, 408, 409, 442, 475, 511, 541, 546, 597, 621, 662, 667, 714, 758, 786, 810, 858, 865, 876, 914, 946, 949, 962, 963, 980, 984, 994, 1007, 1040, 1050, 1057, 1125, 1139, 1199, 1220, 1224, 1244, 1300, 1304, 1319, 1332, 1342, 1368, 1397, 1402, 1426, 1431, 1446, 1486, 1491, 1494, 1510, 1510, 1526, 1545, 1599, 1645, 1659, 1695, 2279, 3024, 3027, 3032, 3102, 3105, 3106, 3109, 3111, 3112, 3133, 3149, 3165, 3193, 3194, 3210, 3212, 3243
Zero-point energy: 728 kJ/mol
Entropy at 298.15 K (vibrations below 60 cm^-1 counted as 60): 528.9 J/(mol K)
Rotational constants (GHz): 0.925, 0.255, 0.219

**NC(=O)CC(=O)/C=C(\O)c1ccc(N)cc1, C11H12N2O3**

Frequencies (harmonic, cm-1): 21, 23, 49, 74, 92, 123, 161, 203, 257, 303, 310, 334, 372, 381, 404, 413, 447, 477, 496, 529, 545, 556, 591, 627, 648, 679, 704, 746, 751, 789, 828, 835, 854, 878, 902, 959, 965, 971, 984, 986, 1030, 1086, 1101, 1122, 1151, 1169, 1204, 1216, 1296, 1324, 1327, 1334, 1363, 1373, 1387, 1458, 1469, 1491, 1559, 1612, 1623, 1641, 1655, 1668, 1675, 1770, 3059, 3087, 3155, 3179, 3179, 3206, 3220, 3250, 3557, 3582, 3690, 3708
Zero-point energy: 582 kJ/mol
Entropy at 298.15 K (vibrations below 60 cm^-1 counted as 60): 510.6 J/(mol K)
Rotational constants (GHz): 1.580, 0.194, 0.177

**NC(=O)[C@H]1C[C@H]2CSCO[C@@H]2C1, C8H13NO2S**

Frequencies (harmonic, cm-1): 29, 36, 110, 170, 173, 216, 281, 303, 307, 331, 358, 414, 467, 522, 582, 588, 618, 653, 723, 756, 782, 788, 818, 871, 944, 963, 984, 1007, 1025, 1067, 1083, 1089, 1108, 1141, 1154, 1164, 1190, 1233, 1254, 1269, 1283, 1295, 1306, 1332, 1335, 1343, 1361, 1406, 1417, 1432, 1475, 1482, 1496, 1505, 1628, 1762, 2973, 3013, 3032, 3042, 3060, 3060, 3073, 3107, 3117, 3120, 3138, 3609, 3752
Zero-point energy: 553 kJ/mol
Entropy at 298.15 K (vibrations below 60 cm^-1 counted as 60): 439.7 J/(mol K)
Rotational constants (GHz): 2.093, 0.445, 0.414

**NC(=O)[C@H]1C[C@@H]2CSCO[C@@H]2C1, C8H13NO2S**

Frequencies (harmonic, cm-1): 16, 32, 116, 142, 145, 211, 245, 314, 318, 333, 346, 411, 483, 578, 602, 628, 642, 693, 727, 740, 780, 811, 852, 870, 880, 952, 966, 1002, 1012, 1038, 1069, 1086, 1097, 1112, 1118, 1184, 1197, 1243, 1264, 1278, 1289, 1304, 1311, 1314, 1337, 1346, 1357, 1390, 1392, 1434, 1471, 1481, 1484, 1496, 1626, 1760, 3002, 3009, 3033, 3046, 3065, 3071, 3076, 3103, 3119, 3131, 3133, 3613, 3757
Zero-point energy: 553 kJ/mol
Entropy at 298.15 K (vibrations below 60 cm^-1 counted as 60): 441.5 J/(mol K)
Rotational constants (GHz): 1.920, 0.470, 0.447

**CC(=O)[C@H]1CCCc2ncccc21, C11H13NO**

Frequencies (harmonic, cm-1): 48, 53, 102, 136, 156, 194, 284, 300, 349, 370, 423, 453, 485, 508, 557, 577, 598, 640, 722, 769, 805, 822, 844, 874, 911, 960, 972, 1000, 1005, 1008, 1054, 1071, 1089, 1114, 1137, 1168, 1199, 1208, 1240, 1262, 1268, 1279, 1290, 1308, 1349, 1377, 1381, 1386, 1394, 1473, 1475, 1484, 1485, 1490, 1500, 1505, 1617, 1634, 1764, 3027, 3032, 3037, 3045, 3048, 3088, 3092, 3100, 3118, 3160, 3172, 3176, 3210
Zero-point energy: 576 kJ/mol
Entropy at 298.15 K (vibrations below 60 cm^-1 counted as 60): 439.6 J/(mol K)
Rotational constants (GHz): 1.146, 0.755, 0.519

**C1CN(C2CC2)CCN1, C7H14N2**

Frequencies (harmonic, cm-1): 103, 112, 187, 266, 276, 352, 429, 460, 464, 485, 567, 762, 804, 817, 838, 871, 878, 924, 929, 997, 1018, 1048, 1074, 1080, 1085, 1089, 1139, 1151, 1177, 1185, 1202, 1218, 1222, 1246, 1288, 1302, 1334, 1355, 1374, 1408, 1418, 1440, 1459, 1486, 1490, 1498, 1501, 1509, 1514, 2942, 2946, 2964, 2964, 3057, 3082, 3083, 3088, 3089, 3148, 3153, 3237, 3249, 3540
Zero-point energy: 553 kJ/mol
Entropy at 298.15 K (vibrations below 60 cm^-1 counted as 60): 370.7 J/(mol K)
Rotational constants (GHz): 3.736, 1.080, 0.907